# Bond strengths (computed, gas phase, 298.15 K, some bonds left out, machine-learned potential, ±0.02 eV)

## OB(O)c1csnn1

bond,radicals formed,bond dissociation enthalpy (eV)
B-O,hydroxyl radical ([OH]) + O[B]c1csnn1,6.593
C-B,O[B]O + [c]1csnn1,5.482
O-H,[O]B(O)c1csnn1 + hydrogen atom ([H]),5.135
C-H,OB(O)c1[c]snn1 + hydrogen atom ([H]),5.177

## COC(O)C(=O)OC[N+](=O)[O-]

bond,radicals formed,bond dissociation enthalpy (eV)
C-O,methyl radical ([CH3]) + [O]C(O)C(=O)OC[N+](=O)[O-],3.744
C-O,methoxy radical (C[O]) + O=C([CH]O)OC[N+](=O)[O-],3.247
C-O,CO[CH]C(=O)OC[N+](=O)[O-] + hydroxyl radical ([OH]),3.844
C-C,CO[CH]O + O=[C]OC[N+](=O)[O-],3.958
C-O,COC(O)[C]=O + [O]C[N+](=O)[O-],4.329
C-H,[CH2]OC(O)C(=O)OC[N+](=O)[O-] + hydrogen atom ([H]),4.272
C-H,CO[C](O)C(=O)OC[N+](=O)[O-] + hydrogen atom ([H]),3.605
O-H,COC([O])C(=O)OC[N+](=O)[O-] + hydrogen atom ([H]),4.790
C-H,COC(O)C(=O)O[CH][N+](=O)[O-] + hydrogen atom ([H]),4.368
C-N,[CH2]OC(=O)C(O)OC + O=[N+][O-],2.517